# Bonds broken and formed, calculated (isolated molecules, 298.15 K, bond dissociation enthalpies in kcal/mol, ±0.5 kcal/mol)

COC(=O)c1ccsc1 + S (hydrogen sulfide) → Sc1ccsc1 + COC=O (methyl formate)
Broken: C-C in COC(=O)c1ccsc1 110.7, S-H in S (hydrogen sulfide) 90.9
Formed: C-S in Sc1ccsc1 89.3, C-H in COC=O (methyl formate) 99.4
ΔH = 201.6 - 188.7 = 12.9 kcal/mol